Conformers (calculated, isolated molecules, atoms numbered as in the SMILES, hydrogens last, machine-learned potential, ±0.4 kJ/mol)

CC(C)c1oncc1C#N:

conformer: shape, ΔE (kJ/mol)
- 1: C1-C2-C4-O5 62°, 0.0
- 2: C1-C2-C4-O5 118°, 1.0

18
CC(C)c1oncc1C#N conformer 1, 0.0 kJ/mol
C 0.3169 -1.7651 0.9961
C -0.3942 -0.4438 0.7037
C -1.8863 -0.6597 0.4507
C 0.2362 0.2428 -0.4566
O 0.2199 -0.3774 -1.6398
N 0.8531 0.4190 -2.6021
C 1.2311 1.4922 -1.9692
C 0.8685 1.4447 -0.5931
C 1.0982 2.4083 0.4208
N 1.2849 3.1924 1.2526
H 1.3767 -1.6111 1.1914
H 0.2173 -2.4447 0.1509
H -0.1295 -2.2366 1.8698
H -0.2683 0.2271 1.5553
H -2.3979 0.2831 0.2653
H -2.0348 -1.3078 -0.4118
H -2.3413 -1.1338 1.3186
H 1.7496 2.2704 -2.5026

18
CC(C)c1oncc1C#N conformer 2, 1.0 kJ/mol
C -0.7709 0.9345 -1.5038
C -0.4275 -0.4401 -0.9289
C 0.9424 -0.9167 -1.4128
C -0.4722 -0.4099 0.5610
O -1.3537 -1.2036 1.1742
N -1.2539 -1.0467 2.5613
C -0.3145 -0.1628 2.7414
C 0.2285 0.2869 1.5055
C 1.2580 1.2360 1.2870
N 2.0987 2.0105 1.0984
H -0.7777 0.8854 -2.5915
H -1.7498 1.2718 -1.1679
H -0.0289 1.6736 -1.2031
H -1.1869 -1.1584 -1.2407
H 1.7216 -0.2174 -1.1107
H 0.9467 -0.9786 -2.4998
H 1.1859 -1.8983 -1.0104
H -0.0458 0.1340 3.7408

CC(C)c1sc2nc(F)cc(Cl)c2c1S(=O)(=O)CC#CC(C)(C)C:

- 1: C1-C2-C4-S5 93°; C13-C14-S15-O16 -175°; C14-S15-C18-C19 45°, 0.0
- 2: C1-C2-C4-S5 32°; C13-C14-S15-O16 173°; C14-S15-C18-C19 37°, 1.0
- 3: C1-C2-C4-S5 88°; C13-C14-S15-O16 -170°; C14-S15-C18-C19 -39°, 1.0
- 4: C1-C2-C4-S5 93°; C13-C14-S15-O16 -179°; C14-S15-C18-C19 25°, 1.5
- 5: C1-C2-C4-S5 88°; C13-C14-S15-O16 -35°; C14-S15-C18-C19 65°, 2.7

CC(C)c1scnc1S(=O)(=O)CC(C)(C)C:

- 1: C1-C2-C4-S5 -25°; N7-C8-S9-O10 -69°; C8-S9-C12-C13 79°; S9-C12-C13-C14 -169°, 0.0
- 2: C1-C2-C4-S5 -40°; N7-C8-S9-O10 -155°; C8-S9-C12-C13 -80°; S9-C12-C13-C14 170°, 0.8
- 3: C1-C2-C4-S5 82°; N7-C8-S9-O10 116°; C8-S9-C12-C13 174°; S9-C12-C13-C14 -69°, 6.7

CC(C)c1scnc1S(=O)(=O)c1ncon1:

- 1: C1-C2-C4-S5 33°; N7-C8-S9-O10 173°; C8-S9-C12-N13 58°, 0.0
- 2: C1-C2-C4-S5 98°; N7-C8-S9-O10 165°; C8-S9-C12-N13 58°, 0.6
- 3: C1-C2-C4-S5 -91°; N7-C8-S9-O10 171°; C8-S9-C12-N13 166°, 2.2